Isomers of C7H9FN2OSi, computed (gas phase, 298.15 K, from a machine-learned potential, ±2 kJ/mol):

| isomer | ΔH relative to the lowest isomer listed (kJ/mol) |
| --- | --- |
| O=C(N[SiH3])Nc1ccc(F)cc1 | 0 |
| C[Si](C)(C)c1oc(C#N)nc1F | 104 |